Calculated conformers (gas phase, atoms numbered as in the SMILES, hydrogens last, ±0.4 kJ/mol)

**C[C@@]12C[C@H]1C[C@@H](C(=O)N[C@@H]1CCCCN1)CCN2**

conformer	shape	energy above the lowest (kJ/mol)
1	C5-C6-C7-O8 62°; C6-C7-N9-C10 -174°; C7-N9-C10-C11 -171°; N9 on C10 equatorial	0.0
2	C5-C6-C7-O8 66°; C6-C7-N9-C10 173°; C7-N9-C10-C11 -83°; N9 on C10 equatorial	3.7
3	C5-C6-C7-O8 68°; C6-C7-N9-C10 -175°; C7-N9-C10-C11 -167°; N9 on C10 equatorial	10.5
4	C5-C6-C7-O8 60°; C6-C7-N9-C10 -169°; C7-N9-C10-C11 -72°; N9 on C10 equatorial	11.7

**C(=N/c1nc2ccccc2[nH]1)/c1snc2ccccc12**

conformer	shape	energy above the lowest (kJ/mol)
1	C1-N2-C3-N4 -1°; N2-C1-C12-S13 2°	0.0
2	C1-N2-C3-N4 -39°; N2-C1-C12-S13 148°	18.8

**C(=N\c1nc2ccccc2[nH]1)/c1snc2ccccc12**

conformer	shape	energy above the lowest (kJ/mol)
1	C1-N2-C3-N4 0°; N2-C1-C12-S13 0°	0.0
2	C1-N2-C3-N4 1°; N2-C1-C12-S13 0°	0.0
3	C1-N2-C3-N4 0°; N2-C1-C12-S13 179°	1.5